Computed geometry (isolated molecules, Å, at the energy minimum):

CCc1ccc(C(C)=O)cc1, C10H12O

23
C10H12O
C -0.281 2.101 -1.883
H 1.307 -1.941 3.138
O -0.892 -3.384 1.527
H 1.021 1.117 -3.311
C 0.254 0.040 1.263
H 0.991 2.876 -3.463
C 0.976 2.051 -2.752
C 0.258 1.099 0.363
C 0.247 -2.178 3.222
H 0.121 -3.106 3.771
C -0.371 -2.337 1.856
C -0.331 -1.177 0.917
H -1.366 -2.261 -0.602
H 1.872 2.114 -2.136
C -0.907 -0.255 -1.238
C -0.912 -1.315 -0.346
H -1.367 -0.370 -2.211
H -0.230 -1.362 3.765
C -0.323 0.968 -0.897
H 0.712 2.041 0.644
H -0.315 3.049 -1.345
H 0.705 0.172 2.236
H -1.166 2.061 -2.519

Rotational constants (GHz): 3.098, 0.562, 0.500

C=C(C)[C@H](Cl)CCF, C6H10ClF

18
C6H10ClF
C -0.440 1.108 -0.393
C -0.324 -2.237 0.824
H 1.201 -1.120 2.619
H 2.111 -0.203 1.410
C 0.285 -1.058 0.687
C -0.801 1.791 -1.688
H 0.280 1.728 0.143
H 0.664 0.487 2.131
Cl 1.727 -0.167 -1.424
H -1.337 1.022 0.225
H -0.247 -2.804 1.741
H -0.506 -0.849 -1.280
H 0.054 1.852 -2.359
H -0.913 -2.662 0.022
C 1.111 -0.441 1.775
H -1.198 2.788 -1.507
F -1.790 1.057 -2.335
C 0.123 -0.291 -0.592

Rotational constants (GHz): 2.168, 1.086, 0.918

O=Cc1cccc(CC(=O)c2nnno2)c1, C10H7N3O3

23
C10H7N3O3
C 0.635 -1.336 2.235
H 1.315 2.431 0.826
C -1.027 0.072 0.505
H -0.069 2.392 -0.294
H -1.010 -2.722 2.422
C 1.086 0.980 -2.265
H -1.675 0.605 -0.180
C 1.720 1.450 -0.988
C -0.641 -1.811 1.972
C 0.251 0.557 0.773
N 0.895 0.152 -4.243
N -0.230 0.522 -3.844
C 1.079 -0.159 1.637
H 1.288 -1.875 2.906
C 0.762 1.821 0.116
H 2.077 0.207 1.841
O 2.920 1.475 -0.893
C -1.471 -1.104 1.103
N -0.170 1.062 -2.577
C -2.835 -1.594 0.800
H -3.411 -0.965 0.099
O -3.313 -2.602 1.266
O 1.826 0.440 -3.216

Rotational constants (GHz): 0.850, 0.347, 0.274

C1CC[C@H]2CNCC[C@@H]3CC[C@]32CC1, C13H23N

37
C13H23N
H -1.504 2.650 1.728
H -2.490 -0.721 0.549
H 1.614 -1.155 2.399
H 2.884 -0.939 0.360
H 0.477 1.465 2.716
H -1.394 -0.928 2.504
C 2.021 -0.784 -0.290
C -0.400 -0.392 -1.700
H -2.521 0.205 -1.789
H -0.022 2.053 -0.069
C -1.367 1.579 1.562
H -2.284 -1.485 -2.273
C 1.823 0.137 -2.616
H 1.933 -0.882 -3.020
C -0.870 1.391 0.120
C 0.665 -1.123 1.855
C -1.689 -0.979 -0.139
H -1.408 -2.022 0.012
H 0.054 -1.386 -1.766
H -0.996 1.350 3.639
H 0.408 -2.159 1.618
H -2.363 1.136 1.650
H 3.399 0.255 -1.363
H 2.394 0.806 -3.261
C -0.418 -0.514 2.762
N 2.394 0.245 -1.274
H -0.019 0.344 -3.689
C 0.341 0.499 -2.668
C -1.908 -0.682 -1.642
C 0.868 -0.305 0.590
C -0.436 -0.045 -0.190
H 1.808 -1.751 -0.765
H 1.222 0.673 0.918
C -0.520 1.018 2.714
H 0.199 1.553 -2.423
H -0.223 -0.825 3.790
H -1.672 1.716 -0.548

Rotational constants (GHz): 1.048, 0.608, 0.504

C1CC[C@H]2CNCC[C@@H]3CC[C@@]32CC1, C13H23N

37
C13H23N
H 0.023 -0.561 2.919
H 2.469 1.865 2.118
H 0.102 2.417 2.304
H 1.658 1.013 -1.992
C -0.580 -0.317 0.143
H -0.787 1.352 -1.216
C 0.281 -0.138 -3.186
H -1.849 -0.246 -3.070
H -2.253 0.455 -0.922
H -1.041 -1.511 -2.192
H -2.428 -1.366 2.384
H 1.122 -1.906 -1.347
C 0.572 1.501 2.700
C -1.297 -1.660 0.459
C -1.000 -0.443 -2.412
H -3.210 -0.684 0.952
H 2.572 1.046 0.067
C -1.182 0.337 -1.108
H -1.743 1.263 1.218
H 2.627 -1.162 -0.866
H 0.872 1.707 3.728
C -2.250 -0.910 1.412
H -0.639 -2.346 0.993
H 0.153 0.791 -3.747
C 1.583 0.989 0.526
C -0.468 0.389 2.693
H 0.423 -0.925 -3.930
C 1.542 -0.020 -2.326
H 2.408 -0.220 -2.959
H 1.231 -1.035 0.985
H 0.986 1.813 0.105
C -1.277 0.292 1.410
H -1.176 0.579 3.505
N 1.777 1.144 1.964
C 0.949 -0.365 0.168
C 1.583 -0.945 -1.106
H -1.753 -2.194 -0.372

Rotational constants (GHz): 1.034, 0.624, 0.458

[N-]=[N+]=NCCN, C2H6N4

12
C2H6N4
H 1.332 1.177 -0.064
N -0.685 -1.657 -1.636
H -1.076 1.529 -0.154
N -0.636 1.458 0.755
H 1.087 0.665 1.608
C 0.329 -0.686 0.160
C 0.615 0.721 0.628
N -1.128 -2.578 -2.131
H -0.391 -1.160 0.829
H 1.248 -1.274 0.138
N -0.234 -0.595 -1.205
H -0.460 2.401 1.071

Rotational constants (GHz): 12.619, 1.752, 1.632